Bond strengths (computed, gas phase, 298.15 K, some bonds left out, from a machine-learned potential, ±0.6 kcal/mol)

CN(C)C1CCCC(C(C)(C)C)O1:

bond	radicals formed	bond dissociation enthalpy (kcal/mol)
C-N	[CH3] + C[N]C1CCCC(C(C)(C)C)O1	80.0
C-N	C[N]C + CC(C)(C)C1CCC[CH]O1	81.4
C-C	CN(C)C1CCC[CH]O1 + C[C](C)C	84.5
C-C	C[C](C)C1CCCC(N(C)C)O1 + [CH3]	87.6
C-H	CN(C)[C]1CCCC(C(C)(C)C)O1 + [H]	93.2
C-H	[CH2]N(C)C1CCCC(C(C)(C)C)O1 + [H]	93.6
C-H	CN(C)C1CCC[C](C(C)(C)C)O1 + [H]	94.9
C-H	CN(C)C1C[CH]CC(C(C)(C)C)O1 + [H]	99.0
C-H	CN(C)C1CC[CH]C(C(C)(C)C)O1 + [H]	100.1
C-H	CN(C)C1[CH]CCC(C(C)(C)C)O1 + [H]	101.5
C-H	[CH2]C(C)(C)C1CCCC(N(C)C)O1 + [H]	101.9

CN(C)C1CCCC(C2CC2)O1:

bond	radicals formed	bond dissociation enthalpy (kcal/mol)
C-N	[CH3] + C[N]C1CCCC(C2CC2)O1	79.8
C-N	C[N]C + [CH]1CCCC(C2CC2)O1	81.0
C-H	CN(C)[C]1CCCC(C2CC2)O1 + [H]	92.9
C-H	CN(C)C1CCC[C](C2CC2)O1 + [H]	93.1
C-H	[CH2]N(C)C1CCCC(C2CC2)O1 + [H]	93.7
C-C	CN(C)C1CCC[CH]O1 + [CH]1CC1	96.9
C-H	CN(C)C1C[CH]CC(C2CC2)O1 + [H]	99.0
C-H	CN(C)C1[CH]CCC(C2CC2)O1 + [H]	99.8
C-H	CN(C)C1CC[CH]C(C2CC2)O1 + [H]	100.6
C-H	CN(C)C1CCCC([C]2CC2)O1 + [H]	107.5
C-H	CN(C)C1CCCC(C2[CH]C2)O1 + [H]	108.8

CN(C)C1CCCC(CO)O1:

bond	radicals formed	bond dissociation enthalpy (kcal/mol)
C-N	[CH3] + C[N]C1CCCC(CO)O1	80.8
C-N	C[N]C + OCC1CCC[CH]O1	81.5
C-C	CN(C)C1CCC[CH]O1 + [CH2]O	86.6
C-H	CN(C)[C]1CCCC(CO)O1 + [H]	93.6
C-H	CN(C)C1CCCC([CH]O)O1 + [H]	95.4
C-H	CN(C)C1CCC[C](CO)O1 + [H]	96.3
C-O	[CH2]C1CCCC(N(C)C)O1 + [OH]	96.8
C-H	CN(C)C1C[CH]CC(CO)O1 + [H]	99.2
C-H	CN(C)C1CC[CH]C(CO)O1 + [H]	100.7
C-H	CN(C)C1[CH]CCC(CO)O1 + [H]	101.6
O-H	CN(C)C1CCCC(C[O])O1 + [H]	106.7

CN(C)C1CCCC(Cc2ccccc2)O1:

bond	radicals formed	bond dissociation enthalpy (kcal/mol)
C-C	CN(C)C1CCC[CH]O1 + [CH2]c1ccccc1	76.4
C-N	[CH3] + C[N]C1CCCC(Cc2ccccc2)O1	79.5
C-N	C[N]C + [CH]1CCCC(Cc2ccccc2)O1	81.1
C-H	CN(C)C1CCCC([CH]c2ccccc2)O1 + [H]	89.5
C-H	CN(C)[C]1CCCC(Cc2ccccc2)O1 + [H]	93.1
C-H	[CH2]N(C)C1CCCC(Cc2ccccc2)O1 + [H]	93.8
C-H	CN(C)C1CCC[C](Cc2ccccc2)O1 + [H]	94.4
C-H	CN(C)C1C[CH]CC(Cc2ccccc2)O1 + [H]	99.0
C-H	CN(C)C1[CH]CCC(Cc2ccccc2)O1 + [H]	99.4
C-H	CN(C)C1CC[CH]C(Cc2ccccc2)O1 + [H]	100.6
C-C	[CH2]C1CCCC(N(C)C)O1 + [c]1ccccc1	104.2
C-H	CN(C)C1CCCC(Cc2[c]cccc2)O1 + [H]	112.3
C-H	CN(C)C1CCCC(Cc2c[c]ccc2)O1 + [H]	112.4
C-H	CN(C)C1CCCC(Cc2cc[c]cc2)O1 + [H]	112.8

CN(C)C1CCCC(O)O1:

bond	radicals formed	bond dissociation enthalpy (kcal/mol)
C-N	[CH3] + C[N]C1CCCC(O)O1	80.8
C-N	C[N]C + OC1CCC[CH]O1	81.5
C-H	CN(C)C1CCC[C](O)O1 + [H]	94.0
C-H	CN(C)[C]1CCCC(O)O1 + [H]	94.0
C-H	[CH2]N(C)C1CCCC(O)O1 + [H]	95.6
C-O	CN(C)C1CCC[CH]O1 + [OH]	99.2
C-H	CN(C)C1[CH]CCC(O)O1 + [H]	99.6
C-H	CN(C)C1C[CH]CC(O)O1 + [H]	99.7
C-H	CN(C)C1CC[CH]C(O)O1 + [H]	101.1
O-H	CN(C)C1CCCC([O])O1 + [H]	105.9

CN(C)C1CCCC(S(C)(=O)=O)O1:

bond	radicals formed	bond dissociation enthalpy (kcal/mol)
C-S	CN(C)C1CCC[CH]O1 + C[S](=O)=O	68.5
C-S	CN(C)C1CCCC([S](=O)=O)O1 + [CH3]	69.7
C-N	[CH3] + C[N]C1CCCC(S(C)(=O)=O)O1	81.2
C-N	C[N]C + CS(=O)(=O)C1CCC[CH]O1	82.8
C-H	CN(C)C1CCC[C](S(C)(=O)=O)O1 + [H]	94.3
C-H	[CH2]N(C)C1CCCC(S(C)(=O)=O)O1 + [H]	94.7
C-H	CN(C)[C]1CCCC(S(C)(=O)=O)O1 + [H]	95.5
C-H	CN(C)C1[CH]CCC(S(C)(=O)=O)O1 + [H]	99.7
C-H	CN(C)C1C[CH]CC(S(C)(=O)=O)O1 + [H]	99.8
C-H	[CH2]S(=O)(=O)C1CCCC(N(C)C)O1 + [H]	104.6